**Computed electron affinities of radicals (isolated molecules, 298.15 K, ±0.6 kcal/mol)**

radical	anion	electron affinity (kcal/mol)
O=[N+]([O-])C1=N[N]C=C1C#Cc1ccccc1	O=[N+]([O-])c1n[n-]cc1C#Cc1ccccc1	91.0
O=C([CH]S)OCc1ccc(Cl)cc1	O=C([CH-]S)OCc1ccc(Cl)cc1	45.0
O=C(C[S])OCc1ccc(Cl)cc1	O=C(C[S-])OCc1ccc(Cl)cc1	59.5